Bond dissociation enthalpies, calculated (isolated molecules, 298.15 K, machine-learned potential, ±0.02 eV)

CSN1CC(O)CC1=O:

bond: radicals formed | bond dissociation enthalpy (eV)
- C-S: [CH3] + O=C1CC(O)CN1[S] | 2.800
- N-S: C[S] + O=C1CC(O)C[N]1 | 3.143
- C-H: CSN1[CH]C(O)CC1=O + [H] | 4.057
- C-O: CSN1C[CH]CC1=O + [OH] | 4.066
- C-H: CSN1C[C](O)CC1=O + [H] | 4.130
- C-H: [CH2]SN1CC(O)CC1=O + [H] | 4.142
- C-H: CSN1CC(O)[CH]C1=O + [H] | 4.188
- O-H: CSN1CC([O])CC1=O + [H] | 4.607

CSN1CC(S(C)(=O)=O)CC1=O:

- C-S: [CH3] + CS(=O)(=O)C1CC(=O)N([S])C1 | 2.832
- C-S: CSN1C[CH]CC1=O + C[S](=O)=O | 3.014
- C-S: CSN1CC([S](=O)=O)CC1=O + [CH3] | 3.151
- N-S: C[S] + CS(=O)(=O)C1C[N]C(=O)C1 | 3.152
- C-H: CSN1[CH]C(S(C)(=O)=O)CC1=O + [H] | 3.997
- C-H: CSN1CC(S(C)(=O)=O)[CH]C1=O + [H] | 4.098
- C-H: [CH2]SN1CC(S(C)(=O)=O)CC1=O + [H] | 4.168
- C-H: CSN1C[C](S(C)(=O)=O)CC1=O + [H] | 4.260
- C-H: [CH2]S(=O)(=O)C1CC(=O)N(SC)C1 + [H] | 4.539

CSN1CC(S)CC1=O:

- C-S: [CH3] + O=C1CC(S)CN1[S] | 2.807
- C-S: CSN1C[CH]CC1=O + [SH] | 3.136
- N-S: C[S] + O=C1CC(S)C[N]1 | 3.151
- S-H: CSN1CC([S])CC1=O + [H] | 3.802
- C-H: CSN1[CH]C(S)CC1=O + [H] | 4.008
- C-H: CSN1C[C](S)CC1=O + [H] | 4.017
- C-H: CSN1CC(S)[CH]C1=O + [H] | 4.124
- C-H: [CH2]SN1CC(S)CC1=O + [H] | 4.143

CSN1CC([N+](=O)[O-])CC1=O:

- C-N: CSN1C[CH]CC1=O + O=[N+][O-] | 2.527
- C-S: [CH3] + O=C1CC([N+](=O)[O-])CN1[S] | 2.846
- N-S: C[S] + O=C1CC([N+](=O)[O-])C[N]1 | 3.146
- C-H: CSN1[CH]C([N+](=O)[O-])CC1=O + [H] | 3.974
- C-H: CSN1C[C]([N+](=O)[O-])CC1=O + [H] | 4.081
- C-H: [CH2]SN1CC([N+](=O)[O-])CC1=O + [H] | 4.148
- C-H: CSN1CC([N+](=O)[O-])[CH]C1=O + [H] | 4.196

CSN1CCCC1=O:

- C-S: [CH3] + O=C1CCCN1[S] | 2.789
- N-S: C[S] + O=C1CCC[N]1 | 3.135
- C-H: CSN1[CH]CCC1=O + [H] | 4.069
- C-H: CSN1CC[CH]C1=O + [H] | 4.114
- C-H: [CH2]SN1CCCC1=O + [H] | 4.140
- C-H: CSN1C[CH]CC1=O + [H] | 4.264

N#CC1CC(=O)N(C#N)C1:

- C-H: N#C[C]1CC(=O)N(C#N)C1 + [H] | 3.911
- C-H: N#CC1[CH]N(C#N)C(=O)C1 + [H] | 4.199
- C-H: N#CC1[CH]C(=O)N(C#N)C1 + [H] | 4.213
- C-C: [C]#N + N#CN1C[CH]CC1=O | 4.955
- C-N: N#CC1C[N]C(=O)C1 + [C]#N | 4.969